Relaxed molecules, calculated positions (Å). Atoms in no particular order

{"atoms": ["H", "H", "H", "H", "H", "C", "C", "C", "C", "H", "C", "C", "H", "N", "O", "O", "C"],
 "positions": [[-0.343, -2.546, 0.19], [1.371, -2.198, 0.38], [-0.203, -1.961, -2.073], [-2.46, 1.808, -0.325], [1.958, -0.009, 1.197], [-1.495, 1.466, 0.021], [0.468, -1.904, -0.153], [0.675, 1.749, 1.126], [-1.165, 0.056, -0.271], [1.369, -1.54, -1.952], [0.149, -0.475, 0.186], [0.994, 0.337, 0.844], [-0.849, 3.297, 0.894], [0.657, -2.154, -1.578], [-1.954, -0.657, -0.87], [1.464, 2.472, 1.71], [-0.635, 2.261, 0.672]]}

SMILES: NCC1=CC(=O)C=CC1=O

{"atoms": ["H", "P", "H", "H", "O", "C", "C", "C", "H", "C", "H", "H", "H", "H", "H", "H", "H", "H", "C", "C", "H", "C", "O"],
 "positions": [[0.203, -2.112, 3.572], [0.675, -1.871, 1.212], [-1.778, 2.129, -4.057], [-1.768, -1.793, 0.927], [0.604, 2.209, -1.272], [-0.136, 0.004, -0.666], [-0.979, -2.532, 0.788], [1.83, 0.638, 0.778], [1.164, -0.666, 3.276], [0.715, -0.275, 0.339], [1.429, 1.483, 1.339], [-0.58, -0.647, 2.941], [2.359, 1.052, -0.075], [-1.173, -3.386, 1.438], [-0.907, -0.695, -0.951], [-0.992, -2.89, -0.24], [-1.333, 3.207, -2.706], [2.536, 0.104, 1.413], [-0.098, 1.243, -1.461], [-1.038, 2.341, -3.293], [-0.067, 2.532, -3.742], [0.324, -1.255, 2.911], [-0.99, 1.174, -2.471]]}

SMILES: COC(=O)/C=C(\C)P(C)C